Acidities (computed, gas phase, 298.15 K, ±0.5 kcal/mol):

COC1CCC(CC(C)=O)C1:

ion formed: atom, deprotonation enthalpy (kcal/mol)
- COC1CCC([CH-]C(C)=O)C1: C, 363.4
- [CH2-]C(=O)CC1CCC(OC)C1: C, 364.4

COC1CCC(CO)C1:

- COC1CCC(C[O-])C1: O, 373.2

COC1CCC(OC(C)=O)C1:

- [CH2-]C(=O)OC1CCC(OC)C1: C, 369.8

COC1CCC(S(C)(=O)=O)C1:

- [CH2-]S(=O)(=O)C1CCC(OC)C1: C, 365.3
- COC1CC[C-](S(C)(=O)=O)C1: C, 369.5

COC1CCC([N+](=O)[O-])C1:

- COC1CC[C-]([N+](=O)[O-])C1: C, 353.5